Conformers of CN(C)C(F)(F)c1ccc(O)c(C(=O)O)c1[C@@H](S)Nc1nnno1, computed (isolated molecules, atoms numbered as in the SMILES, hydrogens last, from a machine-learned potential, ±0.1 kcal/mol):

conformer  shape                                                                                                                                                                   ΔE (kcal/mol)
1          C1-N2-C4-F5 -56°; N2-C4-C7-C8 109°; C9-C10-O11-H33 172°; C10-C12-C13-O14 30°; C12-C13-O15-H34 178°; hydrogen bond O11-H···O14 1.73 Å; hydrogen bond N19-H···N2 1.86 Å   0.00
2          C1-N2-C4-F5 -61°; N2-C4-C7-C8 120°; C9-C10-O11-H33 169°; C10-C12-C13-O14 26°; C12-C13-O15-H34 13°; hydrogen bond O11-H···O14 1.67 Å                                     1.85
3          C1-N2-C4-F5 178°; N2-C4-C7-C8 -122°; C9-C10-O11-H33 171°; C10-C12-C13-O14 27°; C12-C13-O15-H34 177°; hydrogen bond O11-H···O14 1.70 Å; hydrogen bond N19-H···N2 1.92 Å  2.35
4          C1-N2-C4-F5 -58°; N2-C4-C7-C8 119°; C9-C10-O11-H33 1°; C10-C12-C13-O14 117°; C12-C13-O15-H34 179°; hydrogen bond N19-H···O14 1.94 Å                                     3.29
5          C1-N2-C4-F5 -62°; N2-C4-C7-C8 117°; C9-C10-O11-H33 2°; C10-C12-C13-O14 133°; C12-C13-O15-H34 12°; hydrogen bond N19-H···O14 1.89 Å                                      3.83